Bond strengths, computed (gas phase, 298.15 K, machine-learned potential, ±0.6 kcal/mol):

C#CCNC(=O)C(C)C=C

bond: radicals formed; bond dissociation enthalpy (kcal/mol)
C-H: [C]#CCNC(=O)C(C)C=C + hydrogen atom ([H]); 133.6
C-C: [C]#C + [CH2]NC(=O)C(C)C=C; 115.9
C-H: [CH]=CC(C)C(=O)NCC#C + hydrogen atom ([H]); 111.5
N-H: C#CC[N]C(=O)C(C)C=C + hydrogen atom ([H]); 108.9
C-H: C#CCNC(=O)C(C)[C]=C + hydrogen atom ([H]); 108.1
C-H: C#CCNC(=O)C([CH2])C=C + hydrogen atom ([H]); 102.0
C-N: C#CC[NH] + C=CC(C)[C]=O; 97.4
C-C: C#CCNC(=O)[CH]C + vinyl radical ([CH]=C); 93.7
C-N: C#C[CH2] + C=CC(C)C([NH])=O; 83.3
C-H: C#C[CH]NC(=O)C(C)C=C + hydrogen atom ([H]); 82.5
C-H: C#CCNC(=O)[C](C)C=C + hydrogen atom ([H]); 81.2
C-C: C#CCN[C]=O + C=C[CH]C; 72.6
C-C: C#CCNC(=O)[CH]C=C + methyl radical ([CH3]); 71.7

CSc1ccc2nc(C(F)(F)F)[nH]c2c1

C-F: CSc1ccc2nc([C](F)F)[nH]c2c1 + fluorine atom ([F]); 118.7
C-H: CSc1c[c]c2nc(C(F)(F)F)[nH]c2c1 + hydrogen atom ([H]); 114.8
C-H: CSc1[c]c2[nH]c(C(F)(F)F)nc2cc1 + hydrogen atom ([H]); 112.8
C-H: CSc1[c]cc2nc(C(F)(F)F)[nH]c2c1 + hydrogen atom ([H]); 112.3
C-C: CSc1ccc2n[c][nH]c2c1 + F[C](F)F; 110.3
N-H: CSc1ccc2c(c1)[N]C(C(F)(F)F)=N2 + hydrogen atom ([H]); 94.0
C-H: [CH2]Sc1ccc2nc(C(F)(F)F)[nH]c2c1 + hydrogen atom ([H]); 93.2
C-S: C[S] + FC(F)(F)c1nc2cc[c]cc2[nH]1; 85.9
C-S: methyl radical ([CH3]) + FC(F)(F)c1nc2ccc([S])cc2[nH]1; 66.0